# Electron affinities of radicals (calculated, isolated molecules, 298.15 K, ±0.5 kcal/mol)

| radical | anion | electron affinity (kcal/mol) |
| --- | --- | --- |
| CSCN=C[CH]C(=O)O | CSCN=C[CH-]C(=O)O | 65.0 |
| CSCN=CCC([O])=O | CSCN=CCC(=O)[O-] | 87.2 |